A distorted molecule: calculated positions (Å), relaxed positions (Å), forces (meV/Å, ±9) and work on the way back, half of force times distance (meV); atoms in the order of the SMILES, hydrogens last

FC[SiH2][SiH3]

11
positions, relaxed positions, forces, work
F 0.772 -2.099 -0.510 0.687 -2.127 -0.299 -219 905 1058 108
C -0.476 -1.452 -0.219 -0.605 -1.589 -0.259 -2528 -7221 -681 671
Si -0.518 0.256 -0.629 -0.533 0.260 -0.662 -43 2918 -731 18
Si 1.037 1.356 0.790 0.943 1.351 0.770 -3885 580 -1345 195
H -1.005 -1.909 0.738 -1.009 -1.767 0.739 1734 1311 -1331 89
H -1.126 -2.128 -1.001 -1.216 -2.140 -0.974 781 2119 1415 -29
H -1.996 0.693 -0.411 -1.905 0.792 -0.495 1168 -228 -258 53
H -0.053 0.333 -2.083 -0.126 0.435 -2.070 -468 142 744 29
H 0.630 1.091 2.096 0.534 1.122 2.172 -582 -102 1786 94
H 2.262 0.919 0.644 2.320 0.859 0.581 4153 -1694 -622 191
H 1.055 2.730 0.437 0.909 2.803 0.499 -111 1270 -35 53

Sum of the work: 1473 meV. Energy above the relaxed shape: 1423 meV